Computed positions (Å) and forces (eV/Å, ±0.009), distorted molecules. Atoms in the order of the SMILES, hydrogens last

## O=C(O)/C=C\C=N\c1ccncc1

Energy above the relaxed shape: 0.548 eV

21
positions, forces
O -0.850 -0.807 2.951 2.378 -1.088 -0.345
C -1.861 -0.220 3.021 -3.439 1.140 0.554
O -2.689 -0.315 4.126 1.208 -0.799 0.319
C -2.529 0.668 1.992 -0.566 -1.016 3.386
C -2.043 0.885 0.815 2.261 0.780 -3.436
C -0.756 0.328 0.233 -2.243 2.027 -1.157
N -0.447 0.765 -0.953 0.748 -1.262 1.051
C 0.769 0.207 -1.483 0.298 0.905 0.705
C 0.804 -0.118 -2.831 -0.116 0.022 1.178
C 1.987 -0.635 -3.318 1.342 -0.212 0.250
N 3.127 -0.791 -2.629 -0.766 0.870 1.594
C 3.064 -0.358 -1.307 2.109 -1.542 -2.153
C 1.982 0.121 -0.704 -3.425 0.622 -0.453
H -2.230 -0.943 4.758 -0.702 1.050 -1.060
H -3.447 1.124 2.341 0.088 0.015 -0.130
H -2.519 1.620 0.151 0.102 -0.540 0.219
H -0.224 -0.384 0.795 0.808 -0.873 0.509
H -0.088 -0.017 -3.414 -0.156 0.035 -0.313
H 2.088 -0.930 -4.332 -0.214 -0.238 -0.848
H 3.966 -0.468 -0.725 0.268 -0.037 -0.205
H 1.986 0.425 0.322 0.019 0.141 0.335

## COC[C@H](N)COC(C)=O

Energy above the relaxed shape: 4.938 eV

23
positions, forces
C -0.988 -2.258 -3.092 -10.189 5.803 11.349
O -0.541 -1.697 -1.692 0.126 -0.511 -2.132
C -0.071 -0.339 -1.757 -0.346 -0.559 -2.678
C 0.474 -0.041 -0.435 2.004 4.313 -0.197
N 1.777 -0.768 -0.204 -1.619 0.153 2.825
C -0.663 0.047 0.593 0.829 -1.628 -2.452
O -0.079 0.416 1.737 0.471 3.248 6.206
C -0.107 1.888 2.235 0.922 -2.849 -10.013
C 0.491 2.076 3.492 2.914 0.240 -1.119
O -0.280 2.637 1.263 -0.466 -0.571 3.614
H -1.355 -3.120 -2.788 -1.061 -4.363 0.589
H -0.347 -2.153 -3.688 9.125 1.237 -8.728
H -1.956 -1.560 -3.165 2.103 -1.456 -1.026
H 0.729 -0.247 -2.570 -0.957 -0.054 0.994
H -0.923 0.381 -2.018 0.942 -0.898 0.274
H 0.865 1.019 -0.445 -0.642 -0.631 -0.473
H 1.381 -1.661 -0.019 0.184 -1.983 -0.550
H 2.040 -0.614 0.827 -0.248 0.599 -1.847
H -1.513 0.666 0.222 0.658 -0.489 0.352
H -0.843 -1.013 0.697 -1.474 -0.287 0.412
H -0.120 1.569 4.078 -2.166 -1.943 3.805
H 1.564 1.853 3.612 -0.708 -0.653 -0.514
H 0.449 3.086 3.525 -0.402 3.280 1.312

## COCc1cccc(OC(F)(F)F)c1

Energy above the relaxed shape: 10.249 eV

23
positions, forces
C 1.650 -0.339 2.409 11.665 -4.163 -0.751
O 2.376 -0.583 0.949 2.126 6.329 6.459
C 1.675 -1.290 0.179 5.794 -10.028 0.537
C 0.450 -1.012 -0.135 -13.711 0.233 -2.206
C -0.786 -1.820 -0.122 0.483 -6.395 0.722
C -2.157 -1.628 -0.564 31.491 22.956 -0.696
C -2.312 -0.120 -0.779 2.718 -1.573 -1.617
C -1.148 0.785 -0.950 -1.473 -6.658 3.001
O -1.486 2.033 -1.206 -4.499 -1.240 -0.676
C -0.654 2.981 -1.282 1.656 0.965 -0.369
F -0.100 3.150 -0.140 1.860 1.112 2.877
F 0.279 2.644 -2.131 1.568 0.666 -1.664
F -1.243 4.094 -1.609 -0.467 0.776 -0.807
C 0.107 0.213 -0.496 2.105 7.795 -1.997
H 0.741 -0.164 2.272 -7.506 2.078 -0.905
H 1.876 -1.423 2.708 -0.907 1.617 0.427
H 2.405 0.341 2.950 -1.861 -0.807 -1.020
H 2.263 -1.423 -0.697 0.616 -0.178 -1.259
H 1.706 -2.432 0.626 -0.456 1.508 -0.947
H -0.534 -3.035 0.232 -0.699 3.400 -0.948
H -2.811 -2.003 -0.523 -27.247 -17.282 1.935
H -3.244 0.240 -1.147 -0.735 0.393 0.091
H 1.073 0.958 -0.481 -2.524 -1.502 -0.186

## CC(=O)NC1=CCC[C@H]1c1cccs1

Energy above the relaxed shape: 3.170 eV

27
positions, forces
C -0.960 -3.042 -1.925 -0.035 -0.021 0.019
C -1.359 -2.294 -0.676 0.000 -0.047 -0.051
O -2.163 -2.735 0.120 -0.015 0.005 0.021
N -0.770 -1.066 -0.535 0.065 0.059 -0.004
C -0.962 -0.180 0.521 0.039 -0.024 0.003
C -1.721 -0.293 1.618 0.021 0.019 -0.007
C -1.660 0.973 2.431 0.002 -0.015 0.012
C -0.430 1.698 1.865 0.096 0.033 0.002
C -0.285 1.174 0.426 -0.054 0.160 -0.361
C 1.109 1.122 -0.115 -2.436 -3.072 7.836
C 1.745 1.425 -1.120 -9.539 8.282 -11.853
C 2.932 1.320 -1.558 7.353 -1.765 -0.452
C 3.511 0.659 -0.515 1.732 -0.863 0.846
S 2.392 0.353 0.745 1.128 -1.092 1.652
H -1.725 -2.885 -2.684 0.009 0.001 0.005
H -0.001 -2.719 -2.324 0.020 0.011 -0.012
H -0.924 -4.103 -1.696 0.003 0.012 0.000
H -0.059 -0.808 -1.200 -0.036 -0.019 -0.006
H -2.334 -1.145 1.854 -0.002 0.002 -0.014
H -2.570 1.563 2.291 0.008 0.003 -0.005
H -1.567 0.784 3.501 0.006 0.007 -0.030
H -0.504 2.783 1.900 -0.001 -0.007 -0.004
H 0.453 1.404 2.435 -0.008 -0.001 -0.004
H -0.861 1.799 -0.266 0.029 0.016 -0.048
H 0.906 2.096 -2.023 2.068 -1.699 2.263
H 3.465 1.615 -2.447 -0.519 0.127 0.016
H 4.537 0.345 -0.414 0.066 -0.108 0.176

## CN(C)/C(=C\C1CCC1)C1CC1

Energy above the relaxed shape: 9.314 eV

31
positions, forces
C 0.751 2.660 0.818 0.622 -4.082 5.688
N 0.277 1.590 -0.111 2.286 3.199 5.035
C -0.803 2.163 -0.813 0.603 -1.146 -2.108
C -0.057 0.538 0.765 -1.679 -6.928 -5.031
C -0.163 -0.755 -0.061 -0.070 1.283 3.834
C 0.326 -1.175 -1.558 -9.727 17.799 5.584
C -0.958 -1.424 -2.704 -2.154 2.126 7.522
C 0.018 -2.273 -3.070 9.535 -3.757 -6.351
C 0.981 -2.221 -1.710 5.322 -13.687 -4.346
C -0.543 0.587 2.168 3.663 -3.847 0.187
C -0.584 -0.731 3.104 5.943 1.898 -6.682
C 0.551 0.252 3.240 0.230 1.410 0.908
H 1.757 2.362 1.500 -2.780 0.113 -1.734
H -0.014 3.066 1.617 0.897 -1.307 -1.360
H 1.075 3.494 0.464 1.796 4.947 -3.579
H -1.105 1.258 -1.247 -1.254 -0.743 -2.024
H -0.344 2.851 -1.511 -0.594 0.300 -0.299
H -1.671 2.497 -0.334 -0.936 1.154 1.495
H -0.567 -1.613 0.625 0.693 1.263 -1.678
H 0.729 -0.121 -1.788 0.098 -1.790 -0.531
H -1.634 -2.011 -2.074 -0.908 0.762 -0.211
H -1.259 -0.487 -3.038 -0.726 0.884 -1.367
H -0.218 -3.280 -3.511 0.412 0.897 0.034
H 0.797 -1.593 -3.815 -2.004 -2.358 1.217
H 0.556 -3.098 -1.125 1.163 0.843 -0.239
H 2.102 -2.198 -1.890 -1.443 -0.396 0.608
H -1.261 1.239 2.450 -1.805 2.341 0.752
H -1.262 -0.714 3.758 -5.257 -0.197 4.916
H -0.323 -1.611 2.553 -0.202 -0.445 0.267
H 0.354 1.036 4.095 1.341 -1.913 -1.328
H 1.667 -0.115 2.919 -3.067 1.378 0.819

## N#Cc1ccc(N[C@H]([SiH3])C(=O)O)cc1

Energy above the relaxed shape: 5.790 eV

24
positions, forces
N -1.121 2.717 5.014 -5.271 9.187 16.778
C -0.809 2.250 4.136 4.510 -10.777 -18.596
C -0.763 1.393 2.863 2.358 -0.810 4.541
C -0.525 2.006 1.703 1.313 -0.662 -5.228
C -0.218 1.054 0.481 -0.038 4.033 1.065
C -0.057 -0.324 0.619 -3.120 8.344 8.455
N 0.255 -1.075 -0.253 4.323 -8.638 -11.341
C 0.702 -0.617 -1.593 -3.835 3.169 1.135
Si -0.952 -0.128 -2.822 3.066 -0.782 -0.241
C 1.485 -1.589 -2.198 -0.409 11.275 -7.913
O 1.473 -2.626 -1.892 1.606 -14.258 3.683
O 1.922 -1.123 -3.585 1.352 -3.198 2.533
C -0.226 -0.805 1.928 0.367 -1.077 1.562
C -0.379 -0.081 3.060 -2.314 3.401 -1.602
H -0.415 3.163 1.509 -0.614 -2.642 0.594
H 0.045 1.613 -0.481 -0.555 -1.000 1.499
H 0.514 -2.096 -0.238 -0.770 1.579 1.076
H 1.229 0.290 -1.543 0.645 1.382 0.336
H -0.536 0.788 -3.929 0.024 -0.475 0.251
H -1.422 -1.433 -3.254 -0.259 -0.224 -0.185
H -1.819 0.597 -2.023 -1.343 0.740 1.238
H 2.489 -1.954 -3.793 -1.285 2.149 -0.116
H -0.091 -1.858 2.063 0.139 -0.616 -0.002
H -0.506 -0.541 4.013 0.112 -0.101 0.479